Reaction enthalpies from bond strengths (computed, gas phase, 298.15 K, bond dissociation enthalpies in kcal/mol, machine-learned potential, ±0.5 kcal/mol):

C[SiH2]CC(=O)O + F -> O=C(O)C[SiH2]CF + [H][H]
Broken: C-H in C[SiH2]CC(=O)O 100.3, F-H in F 136.3
Formed: C-F in O=C(O)C[SiH2]CF 103.8, H-H in [H][H] 104.1
ΔH = 236.6 - 207.9 = 28.7 kcal/mol

O=NOCC(=O)CS + OO -> O=NOCC(=O)O + OCS
Broken: C-C in O=NOCC(=O)CS 77.3, O-O in OO 50.1
Formed: C-O in O=NOCC(=O)O 109.1, C-O in OCS 89.1
ΔH = 127.4 - 198.2 = -70.8 kcal/mol

N#CC1CCOC1 + CCl -> C + N#CC1COC(Cl)C1
Broken: H-C in N#CC1CCOC1 94.2, C-Cl in CCl 83.6
Formed: H-C in C 104.7, C-Cl in N#CC1COC(Cl)C1 83.0
ΔH = 177.8 - 187.7 = -9.9 kcal/mol

OCCC=CCBr + OO -> OCO + OCC=CCBr
Broken: C-C in OCCC=CCBr 72.3, O-O in OO 50.1
Formed: C-O in OCO 98.7, C-O in OCC=CCBr 78.3
ΔH = 122.4 - 177.0 = -54.6 kcal/mol